Geometry, computed (gas phase, Å, at the energy minimum)

Oc1cccc2c1CCCC2, C10H12O

23
C10H12O
H 3.057 1.388 -1.654
C 1.456 2.325 -0.104
C -1.684 -1.706 -0.002
H 1.632 -1.611 -0.936
C -0.513 0.460 0.561
H -2.541 -0.005 1.029
H 0.405 3.671 1.191
H 0.138 -2.560 0.735
O 2.454 0.654 -1.519
H 2.225 3.040 -0.371
H -2.097 -1.372 -0.958
H -0.354 -3.208 -0.822
H -1.345 2.022 1.773
C -1.586 -0.527 0.956
C 0.434 2.676 0.772
H 0.304 -1.207 -1.988
H -1.362 -0.903 1.959
C -0.544 1.751 1.098
C 0.593 -1.280 -0.935
C 0.510 0.093 -0.316
H -2.366 -2.456 0.400
C 1.480 1.047 -0.641
C -0.299 -2.293 -0.231

Rotational constants (GHz): 1.821, 1.048, 0.684

N#Cc1ccc([C@H]2N[C@H]2F)cc1, C9H7FN2

19
C9H7FN2
C 0.039 1.459 -1.235
C 0.659 0.156 0.822
C 0.438 -0.901 1.691
H 1.393 2.057 -2.912
N -1.053 -3.743 3.103
C -1.468 -1.592 0.370
C -0.626 -1.777 1.467
H -0.834 1.742 -1.810
H 0.673 3.448 -1.139
N 0.970 2.535 -0.822
F 2.375 0.846 -1.638
H 1.081 -1.052 2.546
H -1.893 -0.384 -1.343
H 1.472 0.845 0.991
C -0.177 0.346 -0.277
C -0.861 -2.865 2.372
C 1.342 1.681 -1.900
C -1.238 -0.532 -0.494
H -2.293 -2.269 0.206

Rotational constants (GHz): 2.836, 0.467, 0.439

CC(C)c1nc(/C=C/C#N)nc(S(C)(=O)=O)n1, C10H12N4O2S

29
C10H12N4O2S
C -1.822 -0.101 0.255
H -3.931 0.535 -1.267
N -6.712 -0.118 0.242
H 2.393 0.086 -2.574
C 1.357 -0.795 1.900
N -0.957 -0.498 1.196
O -0.121 2.530 -2.722
C 0.334 -0.366 0.890
H -3.485 -0.650 1.539
C 2.231 0.391 2.300
H 2.752 -1.600 0.458
H 2.919 -2.269 2.085
C -5.583 -0.012 0.006
S 0.302 1.165 -2.717
H 2.363 1.524 -3.639
N -1.479 0.404 -0.934
N 0.783 0.127 -0.277
H 0.799 -1.148 2.766
H 2.424 1.732 -1.862
H 2.785 0.761 1.438
H 1.584 -2.787 1.052
C -4.196 0.126 -0.302
C 2.062 1.114 -2.677
C -0.173 0.482 -1.117
O -0.165 0.249 -3.710
C -3.246 -0.239 0.570
C 2.202 -1.936 1.336
H 2.945 0.082 3.062
H 1.634 1.209 2.703

Rotational constants (GHz): 0.477, 0.297, 0.198